Computed geometry (isolated molecules, Å, at the energy minimum)

**C#CCc1cccc(/C=C/C(C)(C)C)c1, C15H18**

Rotational constants (GHz): 1.036, 0.269, 0.224

33
C15H18
C 0.3490 -1.5769 -2.4857
H -0.3330 3.3550 4.1109
H 0.8918 -3.5416 -3.2242
H 1.7541 0.0623 -2.7302
H 0.9827 -3.3868 -1.4637
C -0.3847 -1.0250 -1.2922
H -0.5061 -0.1454 -3.8785
C -0.5502 1.6581 2.8302
H 2.2451 -1.4496 -3.4943
H 2.3676 -1.2716 -1.7436
H -3.7024 0.5724 2.2178
C -2.6415 0.7236 2.0750
H 1.1258 1.3031 1.5516
C -0.6476 0.3974 0.7501
H 1.0897 0.2456 -0.5254
H -2.4107 1.8520 3.8871
C 0.0666 1.1355 1.7005
C 1.5826 2.7855 3.5180
H 0.0222 -1.6593 -4.6275
C 0.2125 2.4375 3.8830
H -1.3887 -1.4217 -1.1639
H -0.5877 -3.5262 -2.2599
H 3.7101 3.3299 2.9565
H -1.4683 -1.6135 -3.6808
C -1.9150 1.4457 3.0147
C 0.4132 -3.1014 -2.3480
C 0.0801 -0.1321 -0.4119
C -0.4507 -1.2257 -3.7449
C 2.7140 3.0721 3.2175
H -2.6015 -0.3382 0.2197
C 1.7621 -1.0219 -2.6154
H 0.2355 1.8569 4.8080
C -2.0169 0.2042 0.9493

**C#CCc1cccc(/C=C\C(F)(F)F)c1, C12H9F3**

Rotational constants (GHz): 1.083, 0.331, 0.270

24
C12H9F3
C -0.5830 -0.0207 -2.5391
C 0.3476 -0.0510 -0.1986
C -0.8249 -1.2140 1.5465
C 1.2825 -0.5975 3.4171
H 2.3250 -0.2469 1.6444
C -1.8043 -1.5887 0.6307
C 1.2186 -1.0835 4.5179
H -1.0063 -0.7539 -3.2166
H -0.1484 1.1818 -4.1949
H -0.8941 -1.5276 2.5786
H 1.3227 1.0798 2.1800
H 1.1703 -1.5083 5.4895
H 1.2049 0.5251 -0.5191
F 0.3314 3.3623 -3.2579
H -2.4647 -1.4958 -1.4074
C -0.6363 -0.4035 -1.1211
C 1.3552 -0.0076 2.0839
C 0.2596 -0.4481 1.1339
F 1.7484 2.1767 -2.1557
C -1.7066 -1.1975 -0.6951
C 0.4401 2.3033 -2.4457
C -0.1171 1.0910 -3.1192
F -0.1809 2.6172 -1.3065
H -2.6399 -2.1926 0.9545

**C#CCc1cccc(/C=C/C(F)F)c1, C12H10F2**

Rotational constants (GHz): 1.206, 0.281, 0.238

24
C12H10F2
H -3.1751 -2.8485 0.5902
C 2.2591 1.3243 0.2338
C 0.0943 0.5907 -0.4857
C 1.1607 2.6081 -1.6139
C -1.2607 -2.3021 1.4274
H -0.5568 -2.5452 2.2121
C 2.2861 0.3063 1.1801
F -3.1628 -3.0325 2.5731
C 1.1590 1.4744 -0.6083
H 3.1458 0.1961 1.8257
H 1.1644 3.5579 -1.0755
C 0.1054 -0.4351 0.4644
H -1.8247 -1.1460 -0.2069
H 2.0905 2.5761 -2.1843
F -2.1775 -4.4448 1.2392
C 0.0367 2.6034 -2.5447
C -2.4916 -3.1273 1.3908
H -0.7608 0.6987 -1.1405
C 1.2174 -0.5707 1.2982
C -0.8943 2.5973 -3.3095
H 1.2552 -1.3604 2.0351
C -1.0581 -1.3239 0.5407
H 3.0974 2.0038 0.1476
H -1.7096 2.5993 -3.9891

**C#CCc1cccc(/C=C\C(F)F)c1, C12H10F2**

Rotational constants (GHz): 0.835, 0.543, 0.352

24
C12H10F2
H -3.6395 0.4564 -1.4630
C -2.1699 1.1057 -0.0442
C -0.3805 -0.4839 -1.4791
F 2.4353 0.1513 2.0437
H -2.0610 -0.9560 -2.7290
H 0.7155 2.0286 3.3171
C 2.7763 -2.0170 -0.9673
C -1.7168 -0.4027 -1.8646
H -0.8940 2.7221 1.7118
C 1.7876 -1.7116 -1.5844
F 1.2700 -0.3510 3.8197
H -2.8625 1.7238 0.5114
H 0.0665 -2.2064 -2.6625
C 0.0499 0.2300 -0.3662
H 1.0948 0.1903 -0.0908
C 1.1596 0.0543 2.5245
C -0.4136 1.7614 1.5666
C 0.5813 -1.3139 -2.3045
H 0.8727 -0.7482 -3.1925
C -0.8401 1.0141 0.3743
H 3.6471 -2.2875 -0.4236
C -2.6061 0.3939 -1.1531
H 0.6517 -0.7292 1.9671
C 0.4757 1.3756 2.4887

**C#CCc1cccc(/C=C\C2CC2)c1, C14H14**

Rotational constants (GHz): 0.850, 0.547, 0.351

28
C14H14
H -0.2081 -1.9194 -2.9083
C -0.2405 1.8956 1.0715
H -0.3829 0.3952 -3.2267
H -0.5649 -3.2953 0.7073
C 0.9293 -3.3790 -0.9374
H -0.1467 2.3131 3.1674
H 1.7308 -3.6565 -0.2709
H 0.9380 2.4668 -2.5699
C 0.3783 -1.9804 -0.8189
H -0.6620 -1.8472 3.6224
C -0.0247 -1.2806 -2.0496
C 0.6064 2.3075 -1.5522
H -1.7695 2.0705 2.5623
C 0.3733 3.0933 0.7134
C 0.0170 1.0878 -1.2063
C -0.1521 0.0430 -2.2280
H 0.9942 -3.7985 -1.9307
C -0.4347 -3.1698 -0.3567
H 0.8012 -1.3697 -0.0354
H -1.2874 -3.4443 -0.9594
C -0.7119 0.3140 2.9405
C -0.4184 0.9074 0.1096
C -0.7430 1.7034 2.4878
H 1.2629 4.2309 -0.8722
C 0.7890 3.2988 -0.5977
C -0.6855 -0.8374 3.2957
H 0.5238 3.8651 1.4572
H -0.9119 -0.0143 0.3854

**C#CCc1cccc(/C=C\CC(=O)O)c1, C13H12O2**

Rotational constants (GHz): 0.787, 0.501, 0.333

27
C13H12O2
H -0.2796 0.4996 0.7923
H 3.6050 1.0371 1.4587
H 0.3728 -1.1423 3.0817
C 2.8462 0.3299 1.6844
C -1.2358 -2.9921 -0.5255
O 1.8108 3.3081 -0.2723
C 0.5537 2.8147 -0.2440
C -1.8749 0.6092 -1.4007
O -0.2117 3.0504 0.6524
H -1.5166 -3.9730 -0.8826
C -1.1760 1.7115 -1.6963
H -2.4071 -1.9556 -1.9930
H 0.0440 -3.7565 1.0236
C -0.5234 -0.4788 0.3996
C -1.3685 -0.5844 -0.7043
H -2.9091 0.5682 -1.7231
H 0.7605 2.3931 -2.3034
H 1.3826 -2.4224 2.4391
C -0.0037 -1.6119 1.0211
C -0.3594 -2.8705 0.5505
H 0.8033 0.9942 -1.2495
C 1.9931 -0.4826 1.9385
C 0.9340 -1.4584 2.1995
H -1.6948 2.5164 -2.2017
H 1.9115 3.8204 0.5401
C 0.2817 1.9350 -1.4379
C -1.7388 -1.8593 -1.1474